Deprotonation enthalpies of NC(=O)c1c[nH]c(C=O)n1 (calculated, isolated molecules, 298.15 K, machine-learned potential, ±0.5 kcal/mol):

ion formed: atom | deprotonation enthalpy (kcal/mol)
- NC(=O)c1c[n-]c(C=O)n1: N | 329.2
- [NH-]C(=O)c1c[nH]c(C=O)n1: N | 357.7